## Conformers (calculated, isolated molecules, atoms numbered as in the SMILES, hydrogens last, ±0.004 eV)

### c1cc2c(CCC[C@@H]3CO[C@@H]4NC[C@@H]5OCCC[C@]354)snc2cn1

conformer: shape, relative energy (eV)
- 1: C3-C4-C5-C6 66°; C4-C5-C6-C7 57°; C5-C6-C7-C8 -177°; C6-C7-C8-C9 -66°; C13 on C14 equatorial; C8 on C19 axial; C11 on C19 equatorial, 0.000
- 2: C3-C4-C5-C6 -68°; C4-C5-C6-C7 -61°; C5-C6-C7-C8 -179°; C6-C7-C8-C9 -59°; C13 on C14 equatorial; C8 on C19 axial; C11 on C19 equatorial, 0.019
- 3: C3-C4-C5-C6 65°; C4-C5-C6-C7 63°; C5-C6-C7-C8 -84°; C6-C7-C8-C9 -57°; C13 on C14 equatorial; C8 on C19 axial; C11 on C19 equatorial, 0.038
- 4: C3-C4-C5-C6 77°; C4-C5-C6-C7 -179°; C5-C6-C7-C8 -176°; C6-C7-C8-C9 -61°; C13 on C14 equatorial; C8 on C19 axial; C11 on C19 equatorial, 0.043
- 5: C3-C4-C5-C6 -174°; C4-C5-C6-C7 180°; C5-C6-C7-C8 -177°; C6-C7-C8-C9 -60°; C13 on C14 equatorial; C8 on C19 axial; C11 on C19 equatorial, 0.053

### C=CN1CC[C@@H](N)[C@@H]1N

- 1: C1-C2-N3-C4 14°; C5-C6-N7-H18 173°; C6-C8-N9-H21 -73°, 0.000
- 2: C1-C2-N3-C4 14°; C5-C6-N7-H18 46°; C6-C8-N9-H21 63°, 0.041
- 3: C1-C2-N3-C4 -153°; C5-C6-N7-H18 59°; C6-C8-N9-H21 -66°, 0.042
- 4: C1-C2-N3-C4 2°; C5-C6-N7-H18 62°; C6-C8-N9-H21 -62°, 0.056
- 5: C1-C2-N3-C4 -168°; C5-C6-N7-H18 62°; C6-C8-N9-H21 -62°, 0.089

### C=CN1CC[C@@H](N)[C@H]1N

- 1: C1-C2-N3-C4 -11°; C5-C6-N7-H18 -70°; C6-C8-N9-H21 160°, 0.000
- 2: C1-C2-N3-C4 -14°; C5-C6-N7-H18 60°; C6-C8-N9-H21 74°, 0.001
- 3: C1-C2-N3-C4 -10°; C5-C6-N7-H18 -61°; C6-C8-N9-H21 75°, 0.001
- 4: C1-C2-N3-C4 -7°; C5-C6-N7-H18 -158°; C6-C8-N9-H21 -167°, 0.006
- 5: C1-C2-N3-C4 167°; C5-C6-N7-H18 -159°; C6-C8-N9-H21 79°, 0.034